## Reaction energies, calculated (isolated molecules, 298.15 K, from a machine-learned potential, ±0.8 kcal/mol)

reaction,reaction enthalpy (kcal/mol)
COC1(C(F)=NO)CC(C(C)=O)c2nscc21 + [H][H] ⇌ COC1(C(F)NO)CC(C(C)=O)c2nscc21,-19.2
COC1(C(F)F)CC(C#N)CN1 + C ⇌ C#N + COC1(C(F)F)CC(C)CN1,7.7
COC1(C(F)F)Nc2n[nH]cc2C1N + ClCl ⇌ COC1(C(F)F)Nc2n[nH]cc2C1(N)Cl + Cl,-29.6
COC1(C(N)=O)CCC1 + [H][H] ⇌ CCC(C)(OC)C(N)=O,-34.4